Molecules in contact, computed (gas phase, best geometry found, against the relaxed molecules far apart, from a machine-learned potential, ±0.004 eV)

| pair | binding energy (eV) |
| --- | --- |
| C[C@@H](N)CF with ammonia, N | 0.205 |